# Tautomers, calculated (isolated molecules, 298.15 K, from a machine-learned potential, ±1.2 kJ/mol)

| tautomer A | tautomer B | ΔH (A to B) (kJ/mol) | ΔG (A to B) (kJ/mol) | B at equilibrium (%) |
| --- | --- | --- | --- | --- |
| CCN=C(O)O | CCNC(=O)O | -83.9 | -85.0 | >99 |